Reaction enthalpies from bond strengths (calculated, isolated molecules, 298.15 K, bond dissociation enthalpies in kcal/mol, ±0.5 kcal/mol):

O=C(CBr)NCCl + ammonia, N -> NC(=O)NCCl + bromomethane, CBr; broken C-C in O=C(CBr)NCCl 87.2, N-H in ammonia, N 107.2; formed C-N in NC(=O)NCCl 98.7, C-H in bromomethane, CBr 100.6; ΔH 194.4 - 199.3 = -4.9 kcal/mol

CSCSCCl + hydrogen chloride, Cl -> CSC(Cl)SCCl + hydrogen, [H][H]; broken C-H in CSCSCCl 91.4, Cl-H in hydrogen chloride, Cl 103.0; formed C-Cl in CSC(Cl)SCCl 72.1, H-H in hydrogen, [H][H] 104.1; ΔH 194.4 - 176.2 = 18.2 kcal/mol

CCC1CCN(C)CC1 + chloromethane, CCl -> methane, C + CCC1CCN(C)CC1Cl; broken H-C in CCC1CCN(C)CC1 100.4, C-Cl in chloromethane, CCl 83.6; formed H-C in methane, C 104.7, C-Cl in CCC1CCN(C)CC1Cl 87.0; ΔH 184.0 - 191.7 = -7.7 kcal/mol